**Conformers of CC(=O)[C@H]1NC[C@H]([C@@H](F)c2nnoc2S(N)(=O)=O)N1 (calculated, isolated molecules, atoms numbered as in the SMILES, hydrogens last, from a machine-learned potential, ±0.004 eV)**

conformer	shape	relative energy (eV)
1	C1-C2-C4-N5 146°; C6-C7-C8-F9 64°; C7-C8-C10-N11 -81°; O13-C14-S15-N16 -54°; C14-S15-N16-H29 113°	0.000
2	C1-C2-C4-N5 58°; C6-C7-C8-F9 -48°; C7-C8-C10-N11 -76°; O13-C14-S15-N16 52°; C14-S15-N16-H29 69°; hydrogen bond N19-H···O3 2.17 Å	0.019
3	C1-C2-C4-N5 -176°; C6-C7-C8-F9 53°; C7-C8-C10-N11 -90°; O13-C14-S15-N16 79°; C14-S15-N16-H29 80°; hydrogen bond N5-H···O3 2.13 Å; hydrogen bond N16-H···N19 2.27 Å	0.023
4	C1-C2-C4-N5 170°; C6-C7-C8-F9 -58°; C7-C8-C10-N11 -57°; O13-C14-S15-N16 -60°; C14-S15-N16-H29 71°; hydrogen bond N5-H···O3 2.12 Å	0.060
5	C1-C2-C4-N5 170°; C6-C7-C8-F9 -57°; C7-C8-C10-N11 -58°; O13-C14-S15-N16 -58°; C14-S15-N16-H29 71°; hydrogen bond N5-H···O3 2.12 Å	0.060